# Effects of one substituent (computed, gas phase, 298.15 K, ±0.02 eV)

## Bond dissociation enthalpy

| substituent | molecule | product | bond dissociation enthalpy (eV) |
| --- | --- | --- | --- |
| isopropyl | CC(C)c1nc2ccc(C3CC3)cc2[nH]1 | CC(C)c1nc2c[c]c(C3CC3)cc2[nH]1 + [H] | 4.870 |
| methylthio | CSc1nc2ccc(C3CC3)cc2[nH]1 | CSc1nc2c[c]c(C3CC3)cc2[nH]1 + [H] | 4.870 |
| ethyl | CCc1nc2ccc(C3CC3)cc2[nH]1 | CCc1nc2c[c]c(C3CC3)cc2[nH]1 + [H] | 4.871 |
| cyclopropyl | c1cc2nc(C3CC3)[nH]c2cc1C1CC1 | [c]1cc2nc(C3CC3)[nH]c2cc1C1CC1 + [H] | 4.871 |
| amino | Nc1nc2ccc(C3CC3)cc2[nH]1 | Nc1nc2c[c]c(C3CC3)cc2[nH]1 + [H] | 4.872 |
| hydroxy | Oc1nc2ccc(C3CC3)cc2[nH]1 | Oc1nc2c[c]c(C3CC3)cc2[nH]1 + [H] | 4.872 |
| chloro | Clc1nc2ccc(C3CC3)cc2[nH]1 | Clc1nc2c[c]c(C3CC3)cc2[nH]1 + [H] | 4.872 |
| H | c1nc2ccc(C3CC3)cc2[nH]1 | [c]1cc2nc[nH]c2cc1C1CC1 + [H] | 4.873 |
| hydroxymethyl | OCc1nc2ccc(C3CC3)cc2[nH]1 | OCc1nc2c[c]c(C3CC3)cc2[nH]1 + [H] | 4.873 |
| vinyl | C=Cc1nc2ccc(C3CC3)cc2[nH]1 | C=Cc1nc2c[c]c(C3CC3)cc2[nH]1 + [H] | 4.875 |
| methoxycarbonyl | COC(=O)c1nc2ccc(C3CC3)cc2[nH]1 | COC(=O)c1nc2c[c]c(C3CC3)cc2[nH]1 + [H] | 4.876 |
| ethynyl | C#Cc1nc2ccc(C3CC3)cc2[nH]1 | C#Cc1nc2c[c]c(C3CC3)cc2[nH]1 + [H] | 4.876 |
| carbamoyl | NC(=O)c1nc2ccc(C3CC3)cc2[nH]1 | NC(=O)c1nc2c[c]c(C3CC3)cc2[nH]1 + [H] | 4.876 |
| bromo | Brc1nc2ccc(C3CC3)cc2[nH]1 | Brc1nc2c[c]c(C3CC3)cc2[nH]1 + [H] | 4.878 |
| formyl | O=Cc1nc2ccc(C3CC3)cc2[nH]1 | O=Cc1nc2c[c]c(C3CC3)cc2[nH]1 + [H] | 4.878 |
| fluoro | Fc1nc2ccc(C3CC3)cc2[nH]1 | Fc1nc2c[c]c(C3CC3)cc2[nH]1 + [H] | 4.879 |
| carboxy | O=C(O)c1nc2ccc(C3CC3)cc2[nH]1 | O=C(O)c1nc2c[c]c(C3CC3)cc2[nH]1 + [H] | 4.883 |
| cyano | N#Cc1nc2ccc(C3CC3)cc2[nH]1 | N#Cc1nc2c[c]c(C3CC3)cc2[nH]1 + [H] | 4.884 |
| aminomethyl | NCc1nc2ccc(C3CC3)cc2[nH]1 | NCc1nc2c[c]c(C3CC3)cc2[nH]1 + [H] | 4.901 |
| methylsulfonyl | CS(=O)(=O)c1nc2ccc(C3CC3)cc2[nH]1 | CS(=O)(=O)c1nc2c[c]c(C3CC3)cc2[nH]1 + [H] | 4.913 |

| substituent | molecule | product | bond dissociation enthalpy (eV) |
| --- | --- | --- | --- |
| ethynyl | C#CC(NC(=O)c1ccccc1)S(C)(=O)=O | C#C[CH]S(C)(=O)=O + [NH]C(=O)c1ccccc1 | 3.641 |
| dimethylamino | CN(C)C(NC(=O)c1ccccc1)S(C)(=O)=O | CN(C)[CH]S(C)(=O)=O + [NH]C(=O)c1ccccc1 | 3.754 |
| cyano | CS(=O)(=O)C(C#N)NC(=O)c1ccccc1 | CS(=O)(=O)[CH]C#N + [NH]C(=O)c1ccccc1 | 3.772 |
| amino | CS(=O)(=O)C(N)NC(=O)c1ccccc1 | CS(=O)(=O)[CH]N + [NH]C(=O)c1ccccc1 | 3.804 |
| acetamido | CC(=O)NC(NC(=O)c1ccccc1)S(C)(=O)=O | CC(=O)N[CH]S(C)(=O)=O + [NH]C(=O)c1ccccc1 | 3.836 |
| methoxy | COC(NC(=O)c1ccccc1)S(C)(=O)=O | CO[CH]S(C)(=O)=O + [NH]C(=O)c1ccccc1 | 4.039 |
| chloro | CS(=O)(=O)C(Cl)NC(=O)c1ccccc1 | CS(=O)(=O)[CH]Cl + [NH]C(=O)c1ccccc1 | 4.055 |
| methoxycarbonyl | COC(=O)C(NC(=O)c1ccccc1)S(C)(=O)=O | COC(=O)[CH]S(C)(=O)=O + [NH]C(=O)c1ccccc1 | 4.070 |
| bromo | CS(=O)(=O)C(Br)NC(=O)c1ccccc1 | CS(=O)(=O)[CH]Br + [NH]C(=O)c1ccccc1 | 4.078 |
| carboxy | CS(=O)(=O)C(NC(=O)c1ccccc1)C(=O)O | CS(=O)(=O)[CH]C(=O)O + [NH]C(=O)c1ccccc1 | 4.126 |
| tert-butyl | CC(C)(C)C(NC(=O)c1ccccc1)S(C)(=O)=O | CC(C)(C)[CH]S(C)(=O)=O + [NH]C(=O)c1ccccc1 | 4.150 |
| methylsulfonyl | CS(=O)(=O)C(NC(=O)c1ccccc1)S(C)(=O)=O | CS(=O)(=O)[CH]S(C)(=O)=O + [NH]C(=O)c1ccccc1 | 4.152 |
| acetoxy | CC(=O)OC(NC(=O)c1ccccc1)S(C)(=O)=O | CC(=O)O[CH]S(C)(=O)=O + [NH]C(=O)c1ccccc1 | 4.192 |
| trifluoromethyl | CS(=O)(=O)C(NC(=O)c1ccccc1)C(F)(F)F | CS(=O)(=O)[CH]C(F)(F)F + [NH]C(=O)c1ccccc1 | 4.207 |
| methyl | CC(NC(=O)c1ccccc1)S(C)(=O)=O | C[CH]S(C)(=O)=O + [NH]C(=O)c1ccccc1 | 4.207 |
| isopropyl | CC(C)C(NC(=O)c1ccccc1)S(C)(=O)=O | CC(C)[CH]S(C)(=O)=O + [NH]C(=O)c1ccccc1 | 4.208 |
| ethyl | CCC(NC(=O)c1ccccc1)S(C)(=O)=O | CC[CH]S(C)(=O)=O + [NH]C(=O)c1ccccc1 | 4.227 |
| nitro | CS(=O)(=O)C(NC(=O)c1ccccc1)[N+](=O)[O-] | CS(=O)(=O)[CH][N+](=O)[O-] + [NH]C(=O)c1ccccc1 | 4.263 |
| fluoro | CS(=O)(=O)C(F)NC(=O)c1ccccc1 | CS(=O)(=O)[CH]F + [NH]C(=O)c1ccccc1 | 4.379 |
| aminomethyl | CS(=O)(=O)C(CN)NC(=O)c1ccccc1 | CS(=O)(=O)[CH]CN + [NH]C(=O)c1ccccc1 | 4.391 |

## Proton affinity

| substituent | molecule | product | proton affinity (eV) |
| --- | --- | --- | --- |
| H | Cc1ccc(C(C)(N)O)cc1 | Cc1ccc(C(C)([NH3+])O)cc1 | 9.592 |
| ethyl | CCCC(N)(O)c1ccc(C)cc1 | CCCC([NH3+])(O)c1ccc(C)cc1 | 9.655 |
| isopropyl | Cc1ccc(C(N)(O)CC(C)C)cc1 | Cc1ccc(C([NH3+])(O)CC(C)C)cc1 | 9.725 |
| cyclobutyl | Cc1ccc(C(N)(O)CC2CCC2)cc1 | Cc1ccc(C([NH3+])(O)CC2CCC2)cc1 | 9.734 |
| 4-aminophenyl | Cc1ccc(C(N)(O)Cc2ccc(N)cc2)cc1 | Cc1ccc(C([NH3+])(O)Cc2ccc(N)cc2)cc1 | 9.946 |
| carbamoyl | Cc1ccc(C(N)(O)CC(N)=O)cc1 | Cc1ccc(C([NH3+])(O)CC(N)=O)cc1 | 9.951 |